Calculated conformers (gas phase, atoms numbered as in the SMILES, hydrogens last, machine-learned potential, ±0.1 kcal/mol):

COC(=O)c1cccc(NCO)c1:

conformer	shape	relative energy (kcal/mol)
1	C1-O2-C3-O4 0°; O2-C3-C5-C6 1°; C8-C9-N10-C11 24°; C9-N10-C11-O12 -82°; N10-C11-O12-H23 -49°	0.00
2	C1-O2-C3-O4 -1°; O2-C3-C5-C6 178°; C8-C9-N10-C11 -159°; C9-N10-C11-O12 66°; N10-C11-O12-H23 -65°	0.07
3	C1-O2-C3-O4 0°; O2-C3-C5-C6 3°; C8-C9-N10-C11 23°; C9-N10-C11-O12 67°; N10-C11-O12-H23 -62°	0.12
4	C1-O2-C3-O4 0°; O2-C3-C5-C6 -179°; C8-C9-N10-C11 23°; C9-N10-C11-O12 66°; N10-C11-O12-H23 -63°	0.29
5	C1-O2-C3-O4 -1°; O2-C3-C5-C6 177°; C8-C9-N10-C11 -159°; C9-N10-C11-O12 -82°; N10-C11-O12-H23 -46°	0.53

OCCc1c(Sc2ncco2)ccc2[nH]cnc12:

conformer	shape	relative energy (kcal/mol)
1	H19-O1-C2-C3 -59°; O1-C2-C3-C4 72°; C2-C3-C4-C5 -104°; C4-C5-S6-C7 99°; C5-S6-C7-N8 -10°; hydrogen bond O1-H···N8 2.08 Å	0.00
2	H19-O1-C2-C3 86°; O1-C2-C3-C4 -43°; C2-C3-C4-C5 -71°; C4-C5-S6-C7 96°; C5-S6-C7-N8 -18°; hydrogen bond O1-H···N8 2.07 Å	0.74
3	H19-O1-C2-C3 -53°; O1-C2-C3-C4 92°; C2-C3-C4-C5 120°; C4-C5-S6-C7 -73°; C5-S6-C7-N8 2°; hydrogen bond O1-H···N17 1.94 Å	0.80
4	H19-O1-C2-C3 32°; O1-C2-C3-C4 -82°; C2-C3-C4-C5 -106°; C4-C5-S6-C7 66°; C5-S6-C7-N8 -135°; hydrogen bond O1-H···N17 1.97 Å	1.08
5	H19-O1-C2-C3 -53°; O1-C2-C3-C4 92°; C2-C3-C4-C5 120°; C4-C5-S6-C7 -80°; C5-S6-C7-N8 -167°; hydrogen bond O1-H···N17 1.93 Å	1.80

Cc1ccc(CCP(C)C)cc1:

conformer	shape	relative energy (kcal/mol)
1	C4-C5-C6-C7 104°; C5-C6-C7-P8 -61°; C6-C7-P8-C9 -171°	0.00
2	C4-C5-C6-C7 -90°; C5-C6-C7-P8 -178°; C6-C7-P8-C9 -76°	0.53
3	C4-C5-C6-C7 -89°; C5-C6-C7-P8 180°; C6-C7-P8-C9 51°	1.37
4	C4-C5-C6-C7 98°; C5-C6-C7-P8 -70°; C6-C7-P8-C9 -77°	1.42
5	C4-C5-C6-C7 27°; C5-C6-C7-P8 172°; C6-C7-P8-C9 175°	1.62

COc1ccc(C[C@@H](Cl)C2CCC2)cc1:

conformer	shape	relative energy (kcal/mol)
1	C1-O2-C3-C4 1°; C5-C6-C7-C8 105°; C6-C7-C8-Cl9 173°; C7-C8-C10-C11 -173°	0.00
2	C1-O2-C3-C4 -1°; C5-C6-C7-C8 109°; C6-C7-C8-Cl9 175°; C7-C8-C10-C11 77°	0.01
3	C1-O2-C3-C4 179°; C5-C6-C7-C8 104°; C6-C7-C8-Cl9 173°; C7-C8-C10-C11 -173°	0.05
4	C1-O2-C3-C4 0°; C5-C6-C7-C8 -97°; C6-C7-C8-Cl9 68°; C7-C8-C10-C11 69°	0.16
5	C1-O2-C3-C4 0°; C5-C6-C7-C8 81°; C6-C7-C8-Cl9 67°; C7-C8-C10-C11 69°	0.30

C1NC[C@@H]2CNCS[C@@H]2N1:

conformer	shape	relative energy (kcal/mol)
1	C5 on C4 equatorial; S8 on C9 axial; C3 on C4 axial; N10 on C9 equatorial	0.00
2	C5 on C4 axial; S8 on C9 equatorial; C3 on C4 equatorial; N10 on C9 axial	2.23
3	differs in other angles	3.81
4	differs in other angles	6.58

C1NC[C@@H]2CNCS[C@H]2N1:

conformer	shape	relative energy (kcal/mol)
1	C5 on C4 equatorial; S8 on C9 equatorial; C3 on C4 equatorial; N10 on C9 equatorial	0.00
2	C5 on C4 equatorial; S8 on C9 equatorial; C3 on C4 equatorial; N10 on C9 equatorial	0.46
3	differs in other angles	6.62